## Reaction thermochemistry (computed, gas phase, 298.15 K, from a machine-learned potential, ±0.03 eV)

| reaction | ΔH (eV) | ΔG (eV) |
| --- | --- | --- |
| C#Cc1csc(C2CC2)n1 + [H][H] ⇌ C#Cc1csc(CCC)n1 | -1.514 | -1.174 |
| C#Cc1csc(C2CC2)n1 + ClCl ⇌ C#Cc1csc(C2CC2Cl)n1 + Cl | -1.205 | -1.180 |
| C#Cc1csc(C2CC2)n1 + C ⇌ C#C + Cc1csc(C2CC2)n1 | 0.222 | 0.212 |
| C#Cc1csc(C2CC2)n1 + [H][H] ⇌ C#Cc1csc(C(C)C)n1 | -1.574 | -1.231 |
| COCNCCN + C ⇌ CCNCOC + CN | 0.261 | 0.163 |
| COCNCCN + ClCl ⇌ NCCNCOCCl + Cl | -1.401 | -1.381 |
| COCNCCN + C ⇌ CCN + CNCOC | 0.259 | 0.161 |
| COCNCCN + ClCl ⇌ COCNCC(N)Cl + Cl | -1.529 | -1.502 |